Computed reaction enthalpies from bond strengths (isolated molecules, 298.15 K, bond dissociation enthalpies in kJ/mol, from a machine-learned potential, ±2 kJ/mol)

C#CCOC(=O)NCC(=O)O + ammonia, N -> aminoacetylene, C#CN + COC(=O)NCC(=O)O
Broken: C-C in C#CCOC(=O)NCC(=O)O 505.5, N-H in ammonia, N 448.6
Formed: C-N in aminoacetylene, C#CN 505.5, C-H in COC(=O)NCC(=O)O 415.1
ΔH = 954.1 - 920.6 = 33.5 kJ/mol